# Conformers (calculated, isolated molecules, atoms numbered as in the SMILES, hydrogens last, machine-learned potential, ±0.4 kJ/mol)

## N#CCCC(=O)COC(F)(F)F

conformer	shape	energy above the lowest (kJ/mol)
1	C2-C3-C4-C5 180°; C3-C4-C5-O6 3°; C4-C5-C7-O8 -16°; C5-C7-O8-C9 -96°; C7-O8-C9-F10 -66°	0.00
2	C2-C3-C4-C5 -72°; C3-C4-C5-O6 -7°; C4-C5-C7-O8 9°; C5-C7-O8-C9 -180°; C7-O8-C9-F10 59°	1.03
3	C2-C3-C4-C5 70°; C3-C4-C5-O6 10°; C4-C5-C7-O8 -17°; C5-C7-O8-C9 171°; C7-O8-C9-F10 178°	1.03
4	C2-C3-C4-C5 179°; C3-C4-C5-O6 -2°; C4-C5-C7-O8 178°; C5-C7-O8-C9 -95°; C7-O8-C9-F10 52°	6.45
5	C2-C3-C4-C5 -180°; C3-C4-C5-O6 0°; C4-C5-C7-O8 -180°; C5-C7-O8-C9 -179°; C7-O8-C9-F10 -180°	6.98

## N#CCCC(=O)COc1ccccc1

conformer	shape	energy above the lowest (kJ/mol)
1	C2-C3-C4-C5 179°; C3-C4-C5-O6 0°; C4-C5-C7-O8 -24°; C5-C7-O8-C9 -73°; C7-O8-C9-C10 179°	0.00
2	C2-C3-C4-C5 -68°; C3-C4-C5-O6 -19°; C4-C5-C7-O8 -21°; C5-C7-O8-C9 -72°; C7-O8-C9-C10 4°	0.85
3	C2-C3-C4-C5 70°; C3-C4-C5-O6 11°; C4-C5-C7-O8 -26°; C5-C7-O8-C9 -73°; C7-O8-C9-C10 -179°	1.63
4	C2-C3-C4-C5 -180°; C3-C4-C5-O6 1°; C4-C5-C7-O8 -4°; C5-C7-O8-C9 178°; C7-O8-C9-C10 -179°	2.07
5	C2-C3-C4-C5 71°; C3-C4-C5-O6 8°; C4-C5-C7-O8 -15°; C5-C7-O8-C9 178°; C7-O8-C9-C10 1°	4.73

## N#CCCC(=O)C[SiH3]

conformer	shape	energy above the lowest (kJ/mol)
1	C2-C3-C4-C5 180°; C3-C4-C5-O6 -4°; C4-C5-C7-Si8 -93°	0.00
2	C2-C3-C4-C5 -70°; C3-C4-C5-O6 -19°; C4-C5-C7-Si8 -91°	2.00
3	C2-C3-C4-C5 72°; C3-C4-C5-O6 7°; C4-C5-C7-Si8 -93°	4.25
4	C2-C3-C4-C5 180°; C3-C4-C5-O6 -2°; C4-C5-C7-Si8 152°	4.58
5	C2-C3-C4-C5 180°; C3-C4-C5-O6 0°; C4-C5-C7-Si8 -180°	4.73

## N#CCCC(=O)Cc1ccc(C(F)(F)F)cc1

conformer	shape	energy above the lowest (kJ/mol)
1	C2-C3-C4-C5 177°; C3-C4-C5-O6 -7°; C4-C5-C7-C8 -81°; C5-C7-C8-C9 -66°; C10-C11-C12-F13 -161°	0.00
2	C2-C3-C4-C5 179°; C3-C4-C5-O6 -8°; C4-C5-C7-C8 -79°; C5-C7-C8-C9 -66°; C10-C11-C12-F13 -86°	0.00
3	C2-C3-C4-C5 -66°; C3-C4-C5-O6 -25°; C4-C5-C7-C8 -66°; C5-C7-C8-C9 -50°; C10-C11-C12-F13 -28°	0.57
4	C2-C3-C4-C5 67°; C3-C4-C5-O6 25°; C4-C5-C7-C8 67°; C5-C7-C8-C9 51°; C10-C11-C12-F13 -135°	0.64
5	C2-C3-C4-C5 70°; C3-C4-C5-O6 19°; C4-C5-C7-C8 -54°; C5-C7-C8-C9 -71°; C10-C11-C12-F13 -152°	3.00